**Geometry, computed (gas phase, Å, at the energy minimum)**

**CP(C)[C@H]1CCC[C@H]2C[C@H]3SNC[C@@]3(C(=O)O)[C@@H]2C1, C14H24NO2PS**

43
CP(C)[C@H]1CCC[C@H]2C[C@H]3SNC[C@@]3(C(=O)O)[C@@H]2C1
C -1.0549 -0.5747 3.6440
P -0.6145 -2.0466 2.6326
C 0.7969 -2.6402 3.6514
C 0.3146 -1.2216 1.2552
C 0.9116 -2.2815 0.3198
C 2.2038 -1.8210 -0.3557
C 2.0353 -0.7843 -1.4601
C 1.2383 0.4660 -1.1031
C 1.2372 1.4706 -2.2559
C 0.0491 2.3783 -1.9661
S -0.7119 3.1600 -3.4392
N -2.2103 2.3082 -3.3372
C -1.9198 1.0783 -2.6161
C -1.0298 1.4259 -1.4080
C -1.9030 2.0965 -0.3650
O -3.0911 1.9310 -0.2494
O -1.2203 2.9167 0.4619
C -0.2562 0.1804 -0.8546
C -0.6200 -0.2065 0.5796
H -1.8700 -0.0228 3.1790
H -1.3968 -0.9126 4.6220
H -0.2003 0.0918 3.7815
H 0.4134 -3.0191 4.5982
H 1.5134 -1.8419 3.8556
H 1.3108 -3.4606 3.1526
H 1.1484 -0.6747 1.7123
H 1.1408 -3.1815 0.8952
H 0.1710 -2.5873 -0.4244
H 2.7132 -2.6882 -0.7816
H 2.8681 -1.4241 0.4179
H 1.5395 -1.2529 -2.3171
H 3.0262 -0.4814 -1.8084
H 1.6625 0.9412 -0.2107
H 1.0707 0.9443 -3.1995
H 2.1757 2.0169 -2.3449
H 0.3129 3.1415 -1.2393
H -2.8637 2.8634 -2.7954
H -2.8450 0.5973 -2.3058
H -1.3653 0.4145 -3.2805
H -1.8711 3.2663 1.0843
H -0.5346 -0.6551 -1.5042
H -0.6314 0.6872 1.2038
H -1.6435 -0.5976 0.5754

Rotational constants (GHz): 0.566, 0.202, 0.166

**CP(C)[C@H]1CCC[C@H]2C[C@@H]3SNC[C@]3(C(=O)O)[C@H]2C1, C14H24NO2PS**

43
CP(C)[C@H]1CCC[C@H]2C[C@@H]3SNC[C@]3(C(=O)O)[C@H]2C1
C 2.0983 3.5136 2.0363
P 1.7022 1.7298 2.2435
C 0.1577 1.9347 3.2223
C 0.9706 1.3482 0.5769
C 2.0087 1.6191 -0.5129
C 1.6158 1.2303 -1.9385
C 1.5279 -0.2807 -2.1487
C 0.1741 -0.9008 -1.8229
C 0.2524 -2.4101 -1.6076
C -1.0752 -2.7870 -0.9564
S -2.3438 -3.2693 -2.1894
N -3.5866 -2.3042 -1.5218
C -2.9205 -1.0985 -1.0530
C -1.6175 -1.4827 -0.3048
C -1.9247 -1.6210 1.1713
O -2.7261 -0.9499 1.7724
O -1.1716 -2.5495 1.7960
C -0.5306 -0.3831 -0.5535
C 0.4243 -0.0866 0.6084
H 1.2786 4.0614 1.5663
H 3.0020 3.6416 1.4443
H 2.2843 3.9404 3.0219
H -0.5538 2.5955 2.7234
H 0.4156 2.3630 4.1905
H -0.3220 0.9746 3.4045
H 0.1211 2.0280 0.4284
H 2.9352 1.0917 -0.2587
H 2.2473 2.6841 -0.5008
H 2.3724 1.6386 -2.6107
H 0.6711 1.7077 -2.2153
H 1.7645 -0.5262 -3.1859
H 2.3027 -0.7599 -1.5425
H -0.5014 -0.7170 -2.6641
H 0.4374 -2.9565 -2.5330
H 1.0709 -2.6392 -0.9198
H -0.9652 -3.5871 -0.2328
H -4.0186 -2.7946 -0.7464
H -3.5787 -0.5195 -0.4089
H -2.6586 -0.5069 -1.9299
H -1.4162 -2.5060 2.7297
H -1.0661 0.5466 -0.7656
H -0.1083 -0.2097 1.5522
H 1.2506 -0.8027 0.6359

Rotational constants (GHz): 0.548, 0.210, 0.171